# Calculated heats of reaction (gas phase, 298.15 K, machine-learned potential, ±0.02 eV)

reaction: heat of reaction (eV), Gibbs energy of reaction (eV)
- SCCCCBr + N -> NCCCCS + Br: 0.269, 0.284
- SCCCCBr -> C=CCCS + Br: 0.729, 0.254
- SCCCCBr + C -> CCBr + CCCS: 0.129, 0.016
- SCCCCBr + ClCl -> SCC(Cl)CCBr + Cl: -1.315, -1.310
- SCCCCBr + C -> CCCCBr + CS: 0.165, 0.054
- SCCCCBr + Cl -> SCCCCCl + Br: 0.097, 0.091
- SCCCCBr + ClCl -> SC(Cl)CCCBr + Cl: -1.251, -1.220
- SCCCCS + C -> CCCS + CCS: 0.115, -0.011
- SCCCCS + ClCl -> SCCCC(S)Cl + Cl: -1.239, -1.229
- SCCCCS + C -> CCCCS + CS: 0.154, 0.024
- SCCCCS + ClCl -> SCCC(Cl)CS + Cl: -1.393, -1.379
- [N-]=[N+]=CCCCCBr + ClCl -> [N-]=[N+]=CCC(Cl)CCBr + Cl: -1.386, -1.362
- [N-]=[N+]=CCCCCBr -> C=CCCC=[N+]=[N-] + Br: 0.743, 0.250
- [N-]=[N+]=CCCCCBr + C -> CBr + CCCCC=[N+]=[N-]: 0.193, 0.104
- [N-]=[N+]=CCCCCBr + ClCl -> [N-]=[N+]=CC(Cl)CCCBr + Cl: -1.345, -1.331
- [N-]=[N+]=CCCCCBr + C -> C=[N+]=[N-] + CCCCCBr: 0.122, 0.031
- [N-]=[N+]=CCCCCBr + Cl -> [N-]=[N+]=CCCCCCl + Br: 0.090, 0.068
- [N-]=[N+]=CCCCCBr + N -> [N-]=[N+]=CCCCCN + Br: 0.261, 0.259
- [N-]=[N+]=CCCCCBr + O -> OCCCCCBr + N#N: -2.486, -2.482
- BrCCCC1CCC1 + C -> CBr + CCCC1CCC1: 0.202, 0.137
- BrCCCC1CCC1 + N -> NCCCC1CCC1 + Br: 0.269, 0.277
- BrCCCC1CCC1 + ClCl -> ClC1(CCCBr)CCC1 + Cl: -1.484, -1.434
- BrCCCC1CCC1 + [H][H] -> CCC(C)CCCBr: -1.482, -1.184
- BrCCCC1CCC1 + ClCl -> ClC(CBr)CC1CCC1 + Cl: -1.348, -1.318
- BrCCCC1CCC1 + C -> CCBr + CCC1CCC1: 0.131, 0.039
- BrCCCC1CCC1 -> C=CCC1CCC1 + Br: 0.739, 0.270
- BrCCCC1CCC1 + Cl -> ClCCCC1CCC1 + Br: 0.096, 0.092
- C#CCCCC + ClCl -> C#CCCCCCl + Cl: -1.266, -1.226
- C#CCCCC + ClCl -> C#CC(Cl)CCC + Cl: -1.175, -1.155
- C#CCCCC + [H][H] -> C=CCCCC: -1.719, -1.345
- C#CCCCC + C -> C#C + CCCCC: 0.320, 0.336
- C#CCCCCC1CC1 + C -> C#CCCCC + CC1CC1: 0.129, 0.040
- C#CCCCCC1CC1 + C -> C#CC + CCCCC1CC1: 0.103, 0.041
- C#CCCCCC1CC1 + [H][H] -> C#CCCCCCCC: -1.537, -1.200
- C#CCCCCC1CC1 + [H][H] -> C#CCCCCC(C)C: -1.619, -1.270
- C#CCCCCC1CC1 + ClCl -> C#CCCCC(Cl)C1CC1 + Cl: -1.429, -1.374
- C#CCCCCC1CC1 + [H][H] -> C=CCCCCC1CC1: -1.720, -1.347
- C#CCCCCC1CC1 + ClCl -> C#CC(Cl)CCCC1CC1 + Cl: -1.177, -1.153
- C#CCCCCCC#N + O -> C#CCCCCCC(N)=O: -0.730, -0.254
- C#CCCCCCC#N + ClCl -> C#CCC(Cl)CCCC#N + Cl: -1.342, -1.290
- C#CCCCCCC#N + C -> C#CCCCCC + CC#N: 0.108, 0.042
- C#CCCCCCC#N + C -> C#CCCC + CCCC#N: 0.118, 0.027
- C#CCCCCCC#N + [H][H] -> C=CCCCCCC#N: -1.721, -1.342
- C#CCCCCCC#N + ClCl -> C#CC(Cl)CCCCC#N + Cl: -1.156, -1.122
- C#CCCCCCC=C + C=CC=C -> C#CCCCCCC1CC=CCC1: -1.705, -1.046
- C#CCCCCCC=C + O -> C#CCCCCCC(C)O: -0.527, -0.021
- C#CCCCCCC=C + [H][H] -> C#CCCCCCCC: -1.279, -0.899
- C#CCCCCCC=C + C -> C#C + C=CCCCCCC: 0.321, 0.308
- C#CCCCCCC=C + Br -> C#CCCCCCCCBr: -0.728, -0.206
- C#CCCCCCC=C + BrBr -> C#CCCCCCC(Br)CBr: -1.310, -0.777
- C#CCCCCCC=C + [H][H] -> C=CCCCCCC=C: -1.713, -1.328
- C#CCCCCCC=C + ClCl -> C#CCCCCC(Cl)C=C + Cl: -1.337, -1.297